**Calculated enthalpies of isomers (gas phase, 298.15 K, machine-learned potential, ±0.9 kJ/mol)**

C13H17ClN4O:

isomer	relative enthalpy (kJ/mol)
CN[C@]1(NC(=O)c2cccnn2)CC[C@@]2(Cl)C[C@@H]2C1	138
CN[C@]1(NC(=O)c2cccnn2)CC[C@@]2(Cl)C[C@H]2C1	3
CN[C@]1(NC(=O)c2cccnn2)CC[C@]2(Cl)C[C@@H]2C1	0

C9H12O:

isomer	relative enthalpy (kJ/mol)
C#C/C(=C\CCO)C1CC1	0
C#C/C(=C/CCO)C1CC1	6

C7H10N2:

isomer	relative enthalpy (kJ/mol)
N#CC[C@H]1N[C@@H]1C1CC1	0
N#CC[C@H]1N[C@H]1C1CC1	1

C6H11NO4:

isomer	relative enthalpy (kJ/mol)
CO[C@H]1C[C@@H](O)C[C@@H]1[N+](=O)[O-]	3
CO[C@H]1C[C@H](O)C[C@H]1[N+](=O)[O-]	7
CO[C@H]1C[C@@H](O)C[C@H]1[N+](=O)[O-]	5
CO[C@H]1C[C@H](O)C[C@@H]1[N+](=O)[O-]	0